Distorted molecules, calculated positions (Å) and forces (meV/Å, ±9). Atoms in the order of the SMILES, hydrogens last

N#C[C@H]1CC[C@H](Br)CC1

Energy above the relaxed shape: 1279 meV

atom x y z Fx Fy Fz
N1 -0.990 -2.463 1.746 -532 4028 -5552
C2 -1.074 -1.728 0.756 976 -3647 5642
C3 -1.104 -0.764 -0.373 1282 137 2198
C4 -1.351 0.710 0.195 2299 -4062 1867
C5 -0.108 1.137 1.018 -57 605 -1271
C6 1.211 0.954 0.161 -852 2826 1931
Br7 1.233 2.301 -1.257 -143 58 -470
C8 1.430 -0.408 -0.328 -1763 -506 -181
C9 0.206 -0.855 -1.190 645 -2480 4622
H10 -1.916 -1.161 -0.898 -1405 105 -1468
H11 -1.535 1.189 -0.668 -433 2657 -2639
H12 -2.203 0.661 0.804 -1218 188 774
H13 -0.300 2.212 1.322 752 -1262 -175
H14 0.043 0.486 1.901 -423 387 -308
H15 2.014 1.373 0.773 93 -601 -37
H16 2.315 -0.455 -0.901 1037 -237 -546
H17 1.525 -0.998 0.593 -16 -382 -439
H18 0.373 -1.883 -1.465 -66 -378 -292
H19 0.067 -0.304 -1.999 -176 2564 -3655

C#CC/C=N/Cc1ccc(C)cc1

Energy above the relaxed shape: 1385 meV

atom x y z Fx Fy Fz
C1 5.702 -0.717 2.240 -5344 1322 186
C2 4.475 -0.405 2.277 6256 -1456 -478
C3 3.081 -0.077 2.197 316 2894 1896
C4 2.539 -0.218 0.862 -3660 -2872 -1833
N5 1.471 -0.984 0.620 3436 2644 3304
C6 0.956 -0.981 -0.660 -440 347 -2374
C7 -0.447 -0.406 -0.744 2725 468 -2230
C8 -0.791 0.473 -1.785 861 -161 276
C9 -2.039 1.000 -1.856 -324 594 -602
C10 -2.987 0.646 -0.928 -2608 -407 1110
C11 -4.413 1.209 -0.974 971 -485 -4738
C12 -2.702 -0.275 0.075 2434 -90 -756
C13 -1.357 -0.799 0.125 -3993 -1143 3814
H14 6.712 -1.018 2.260 335 -58 23
H15 3.002 1.089 2.491 -55 -2443 -426
H16 2.608 -0.675 2.963 -779 61 -89
H17 3.043 0.254 0.030 193 393 -161
H18 1.592 -0.515 -1.422 89 383 107
H19 0.922 -2.001 -0.957 -309 -1135 -413
H20 -0.097 0.804 -2.534 563 -184 -30
H21 -2.270 1.711 -2.642 -117 -105 94
H22 -4.652 1.642 -2.051 793 -451 2076
H23 -5.173 0.471 -0.929 -483 -916 685
H24 -4.548 1.952 -0.289 -513 1930 1857
H25 -3.409 -0.570 0.822 -364 -52 107
H26 -1.137 -1.498 0.994 15 924 -1409